**Calculated geometry and vibrations (gas phase, Å, at the energy minimum)**

**O=C1OC[C@H](C2CCC2)[C@H]1CF, C9H13FO2**

Harmonic vibrations (cm^-1): 45, 64, 102, 124, 132, 181, 200, 255, 318, 332, 378, 504, 555, 602, 637, 690, 737, 791, 801, 846, 894, 916, 939, 961, 986, 999, 1024, 1038, 1075, 1095, 1105, 1136, 1160, 1185, 1192, 1208, 1226, 1240, 1261, 1264, 1267, 1281, 1292, 1301, 1325, 1342, 1382, 1396, 1422, 1437, 1484, 1492, 1509, 1520, 1529, 1851, 3021, 3026, 3040, 3051, 3054, 3059, 3071, 3072, 3114, 3115, 3130, 3136, 3137
Zero-point energy: 557 kJ/mol
Entropy at 298.15 K (vibrations below 60 cm^-1 counted as 60): 439.4 J/(mol K)
Rotational constants (GHz): 1.602, 0.633, 0.500

25
O=C1OC[C@H](C2CCC2)[C@H]1CF
O 0.1101 3.4562 -1.9694
C 0.4485 2.5050 -1.3300
O 1.6262 2.4437 -0.6680
C 1.7759 1.1569 -0.0444
C 0.3683 0.5802 0.0828
C 0.3409 -0.9266 0.1447
C -0.9940 -1.6494 0.4445
C -0.1935 -2.6781 1.2724
C 0.9343 -1.6302 1.3882
C -0.3131 1.2024 -1.1313
C -1.8015 1.4279 -1.0333
F -2.0956 2.0982 0.1451
H 2.4028 0.5338 -0.6865
H 2.2766 1.3097 0.9070
H -0.0977 0.9895 0.9826
H 0.7892 -1.3428 -0.7627
H -1.6244 -1.0331 1.0871
H -1.5832 -2.0112 -0.3958
H -0.6391 -3.0520 2.1902
H 0.1157 -3.5209 0.6566
H 0.7975 -1.0084 2.2742
H 1.9666 -1.9708 1.3461
H -0.1232 0.5925 -2.0223
H -2.3419 0.4826 -1.0162
H -2.1453 2.0446 -1.8618

**CCCc1ccc(Cl)cc1, C9H11Cl**

Harmonic vibrations (cm^-1): 28, 64, 84, 177, 241, 256, 283, 348, 373, 414, 436, 528, 644, 673, 733, 747, 817, 840, 850, 878, 913, 962, 980, 1036, 1064, 1082, 1120, 1123, 1130, 1196, 1235, 1251, 1311, 1316, 1324, 1344, 1389, 1417, 1438, 1491, 1501, 1507, 1516, 1532, 1621, 1648, 3028, 3034, 3038, 3062, 3084, 3109, 3117, 3175, 3176, 3210, 3212
Zero-point energy: 461 kJ/mol
Entropy at 298.15 K (vibrations below 60 cm^-1 counted as 60): 413.9 J/(mol K)
Rotational constants (GHz): 4.138, 0.451, 0.427

21
CCCc1ccc(Cl)cc1
C -0.7094 -0.9565 -3.1456
C -0.4062 -0.1391 -1.8993
C -0.1876 -1.0224 -0.6710
C 0.1094 -0.2217 0.5651
C -0.9203 0.2309 1.3892
C -0.6589 1.0076 2.5115
C 0.6553 1.3361 2.8130
Cl 0.9954 2.2934 4.2165
C 1.7016 0.9027 2.0111
C 1.4189 0.1283 0.8924
H 0.1089 -1.6409 -3.3707
H -0.8599 -0.3173 -4.0141
H -1.6116 -1.5531 -3.0081
H -1.2258 0.5535 -1.6958
H 0.4833 0.4740 -2.0580
H 0.6366 -1.7115 -0.8678
H -1.0784 -1.6328 -0.5067
H -1.9441 -0.0327 1.1564
H -1.4593 1.3498 3.1503
H 2.7180 1.1657 2.2638
H 2.2340 -0.2141 0.2678

**C#CCNC(=O)c1cccc(NC(C)=O)c1, C12H12N2O2**

Harmonic vibrations (cm^-1): 16, 31, 40, 52, 62, 84, 103, 127, 187, 205, 248, 255, 273, 311, 347, 390, 392, 441, 464, 527, 538, 546, 584, 618, 646, 660, 680, 699, 709, 760, 818, 829, 908, 913, 931, 983, 1000, 1004, 1008, 1013, 1031, 1058, 1104, 1117, 1164, 1194, 1240, 1258, 1264, 1296, 1334, 1354, 1389, 1404, 1442, 1479, 1497, 1510, 1523, 1543, 1577, 1637, 1661, 1728, 1765, 2186, 3049, 3054, 3095, 3128, 3171, 3182, 3186, 3203, 3258, 3463, 3635, 3661
Zero-point energy: 576 kJ/mol
Entropy at 298.15 K (vibrations below 60 cm^-1 counted as 60): 541.2 J/(mol K)
Rotational constants (GHz): 1.678, 0.195, 0.177

28
C#CCNC(=O)c1cccc(NC(C)=O)c1
C -3.0568 -1.7168 5.3598
C -2.3346 -0.9285 4.8058
C -1.4700 0.0202 4.1105
N -1.1283 -0.4897 2.7952
C -0.2845 0.2236 2.0079
O 0.2403 1.2524 2.4047
C -0.0331 -0.3232 0.6388
C -0.2844 -1.6473 0.2804
C -0.0167 -2.0614 -1.0172
C 0.4938 -1.1843 -1.9679
C 0.7503 0.1390 -1.6019
N 1.2734 1.0985 -2.4829
C 1.5384 0.9766 -3.8231
C 2.0158 2.2557 -4.4679
O 1.3832 -0.0500 -4.4528
C 0.4892 0.5573 -0.2983
H -3.6900 -2.4070 5.8596
H -0.5525 0.1810 4.6748
H -1.9643 0.9901 4.0299
H -1.7045 -1.2085 2.3979
H -0.6488 -2.3618 1.0052
H -0.1998 -3.0883 -1.2994
H 0.6974 -1.5101 -2.9731
H 1.4358 2.0039 -2.0783
H 2.6231 2.8596 -3.7962
H 2.5885 2.0016 -5.3532
H 1.1498 2.8431 -4.7719
H 0.6896 1.5743 0.0137

**C=Cc1cccc(NC(=O)CO)c1, C10H11NO2**

Harmonic vibrations (cm^-1): 36, 40, 59, 72, 98, 202, 203, 248, 301, 341, 388, 425, 444, 456, 522, 540, 558, 604, 604, 672, 726, 739, 751, 802, 901, 919, 935, 946, 967, 985, 1014, 1016, 1040, 1079, 1118, 1138, 1182, 1188, 1243, 1267, 1279, 1306, 1324, 1342, 1354, 1456, 1462, 1493, 1511, 1512, 1588, 1640, 1658, 1683, 1755, 3011, 3045, 3152, 3160, 3170, 3185, 3205, 3246, 3260, 3619, 3697
Zero-point energy: 508 kJ/mol
Entropy at 298.15 K (vibrations below 60 cm^-1 counted as 60): 466.9 J/(mol K)
Rotational constants (GHz): 1.428, 0.444, 0.339

24
C=Cc1cccc(NC(=O)CO)c1
C -2.6134 -1.5044 -2.0851
C -1.4234 -2.1082 -2.0174
C -0.2645 -1.6659 -1.2303
C 0.8897 -2.4484 -1.2356
C 2.0046 -2.0629 -0.4997
C 1.9772 -0.8969 0.2455
C 0.8238 -0.1063 0.2555
N 0.8644 1.0680 1.0330
C -0.1185 1.9760 1.2602
O -1.2435 1.9325 0.7941
C 0.2768 3.1205 2.1838
O -0.7955 4.0000 2.3365
C -0.2925 -0.4856 -0.4786
H -2.8363 -0.5982 -1.5397
H -3.4016 -1.9172 -2.6968
H -1.2704 -3.0181 -2.5864
H 0.9121 -3.3605 -1.8164
H 2.8963 -2.6731 -0.5050
H 2.8439 -0.5954 0.8200
H 1.7373 1.2424 1.5018
H 1.1404 3.6398 1.7577
H 0.5756 2.7062 3.1517
H -1.5130 3.6181 1.8104
H -1.1694 0.1376 -0.4592

**CC(=O)n1c(C(=O)Oc2nncnc2/C=N/O)nnc1[N+](=O)[O-], C9H6N8O6**

Harmonic vibrations (cm^-1): 10, 24, 45, 47, 65, 75, 88, 112, 123, 135, 148, 157, 164, 173, 192, 231, 260, 296, 316, 347, 358, 395, 435, 454, 472, 483, 518, 522, 531, 597, 610, 623, 653, 662, 670, 696, 762, 783, 797, 804, 846, 886, 954, 960, 977, 995, 1015, 1027, 1066, 1088, 1095, 1113, 1171, 1196, 1216, 1254, 1263, 1298, 1346, 1371, 1402, 1403, 1436, 1470, 1473, 1476, 1484, 1491, 1524, 1561, 1588, 1619, 1671, 1802, 1874, 3064, 3147, 3155, 3181, 3220, 3823
Zero-point energy: 478 kJ/mol
Entropy at 298.15 K (vibrations below 60 cm^-1 counted as 60): 622.7 J/(mol K)
Rotational constants (GHz): 0.564, 0.148, 0.143

29
CC(=O)n1c(C(=O)Oc2nncnc2/C=N/O)nnc1[N+](=O)[O-]
C 0.6503 -0.7358 2.9601
C 1.7998 -0.7849 2.0184
O 2.6106 -1.6350 1.8687
N 1.9051 0.4381 1.1454
C 1.3638 0.6373 -0.0911
C 0.4084 -0.3245 -0.6645
O -0.0023 -1.2753 -0.0569
O 0.0738 -0.0050 -1.9245
C -0.9288 -0.7741 -2.4715
N -0.5373 -1.6384 -3.3718
N -1.4615 -2.3751 -3.9928
C -2.7277 -2.1775 -3.6538
N -3.1913 -1.3027 -2.7551
C -2.2792 -0.5704 -2.1311
C -2.7986 0.3998 -1.1678
N -2.0133 1.1101 -0.4516
O -2.7372 1.9545 0.3686
N 1.7855 1.7639 -0.6258
N 2.6471 2.3350 0.2631
C 2.6997 1.5240 1.2851
N 3.4776 1.7549 2.4816
O 4.2978 2.6447 2.4588
O 3.2195 1.0150 3.4280
H -0.2688 -0.6008 2.3937
H 0.6129 -1.6625 3.5222
H 0.7828 0.1097 3.6325
H -3.4532 -2.7897 -4.1684
H -3.8784 0.4848 -1.0978
H -2.0571 2.4801 0.7986

**CS(=O)(=O)C1CCN(c2ccccc2)CC1, C12H17NO2S**

Harmonic vibrations (cm^-1): 40, 40, 68, 93, 131, 175, 198, 202, 237, 253, 285, 318, 352, 396, 403, 417, 425, 449, 478, 500, 535, 540, 625, 630, 708, 714, 751, 776, 834, 837, 850, 898, 909, 944, 961, 973, 973, 981, 999, 1009, 1015, 1048, 1056, 1068, 1107, 1126, 1138, 1167, 1173, 1180, 1204, 1210, 1237, 1273, 1292, 1306, 1318, 1327, 1352, 1363, 1367, 1369, 1381, 1383, 1395, 1422, 1463, 1464, 1483, 1488, 1498, 1502, 1513, 1536, 1629, 1652, 2934, 2941, 3025, 3047, 3051, 3066, 3100, 3114, 3116, 3127, 3168, 3180, 3181, 3186, 3196, 3208, 3214
Zero-point energy: 731 kJ/mol
Entropy at 298.15 K (vibrations below 60 cm^-1 counted as 60): 504.9 J/(mol K)
Rotational constants (GHz): 1.641, 0.198, 0.188

33
CS(=O)(=O)C1CCN(c2ccccc2)CC1
C 0.4564 -3.0930 -2.9764
S 0.6040 -1.4334 -3.5685
O 1.9521 -1.2554 -4.0275
O -0.4956 -1.1920 -4.4587
C 0.3791 -0.3875 -2.1423
C -1.0003 -0.5233 -1.5145
C -1.1224 0.4609 -0.3617
N -0.0639 0.2414 0.6238
C -0.2887 0.8850 1.8645
C -1.4337 0.5494 2.5994
C -1.6860 1.1375 3.8277
C -0.7962 2.0664 4.3639
C 0.3437 2.3967 3.6479
C 0.5970 1.8194 2.4044
C 1.2527 0.4295 0.0377
C 1.4721 -0.5604 -1.0982
H -0.5393 -3.2542 -2.5747
H 0.6101 -3.7146 -3.8556
H 1.2278 -3.2925 -2.2388
H 0.4709 0.6030 -2.6030
H -1.7742 -0.3340 -2.2569
H -1.1352 -1.5334 -1.1220
H -2.0875 0.3449 0.1229
H -1.0712 1.4904 -0.7507
H -2.1122 -0.1978 2.2115
H -2.5738 0.8577 4.3773
H -0.9904 2.5186 5.3255
H 1.0452 3.1161 4.0467
H 1.4851 2.1106 1.8643
H 2.0021 0.2650 0.8098
H 1.3835 1.4549 -0.3446
H 1.4374 -1.5705 -0.6851
H 2.4515 -0.4052 -1.5481